Calculated positions (bohr) and forces (hartree/bohr, ±0.00018), distorted molecules. Atoms in the order of the SMILES, hydrogens last

**Nc1ccc([C@@H](Cl)CC[C@H]2CO2)cc1**

Energy above the relaxed shape: 0.0153 hartree

atom x y z Fx Fy Fz
N1 0.522 -5.078 -6.548 -0.0154 0.0126 0.0228
C2 0.364 -2.959 -4.935 -0.0385 0.0043 -0.0164
C3 2.305 -2.280 -3.374 0.0298 -0.0186 0.0001
C4 2.119 -0.225 -1.773 0.0136 0.0150 0.0248
C5 -0.045 1.228 -1.623 -0.0081 0.0033 -0.0173
C6 -0.244 3.415 0.202 -0.0219 -0.0109 -0.0205
Cl7 -1.085 6.264 -1.616 0.0048 -0.0064 0.0094
C8 -2.328 2.955 2.176 0.0514 0.0075 0.0295
C9 -1.644 0.661 3.892 -0.0147 0.0300 0.0033
C10 0.665 1.177 5.494 -0.0328 -0.0072 0.0203
C11 2.277 -0.923 6.309 -0.0047 0.0036 -0.0102
O12 3.024 0.866 4.436 0.0250 0.0051 -0.0168
C13 -2.026 0.606 -3.315 -0.0283 0.0135 0.0180
C14 -1.941 -1.482 -4.841 0.0356 -0.0199 -0.0063
H15 2.251 -5.546 -7.028 0.0228 -0.0055 -0.0041
H16 -0.578 -4.983 -8.063 -0.0090 0.0018 -0.0093
H17 4.050 -3.448 -3.403 -0.0129 0.0118 0.0010
H18 3.703 0.282 -0.497 -0.0108 -0.0070 -0.0109
H19 1.603 3.716 0.981 0.0045 0.0071 0.0081
H20 -2.439 4.649 3.372 -0.0032 -0.0029 -0.0030
H21 -4.066 2.664 1.314 -0.0316 -0.0047 -0.0193
H22 -3.326 0.296 5.092 0.0125 0.0008 -0.0023
H23 -1.375 -0.936 2.706 0.0057 -0.0177 -0.0081
H24 0.488 2.743 6.830 0.0008 0.0003 -0.0053
H25 1.923 -2.754 5.526 -0.0023 -0.0086 0.0004
H26 3.317 -0.809 8.021 0.0061 0.0001 0.0123
H27 -3.849 1.700 -3.302 0.0237 -0.0086 0.0011
H28 -3.507 -2.017 -6.030 -0.0021 0.0012 -0.0014

**C=C[C@@H](O/C=C/CCO)C(C)C**

Energy above the relaxed shape: 0.0135 hartree

atom x y z Fx Fy Fz
C1 -1.834 -3.116 2.451 0.0002 0.0003 -0.0009
C2 -1.768 -2.540 0.002 0.0003 0.0000 0.0008
C3 0.474 -1.417 -1.336 0.0005 -0.0007 0.0004
O4 2.312 -0.482 0.388 0.0002 0.0002 0.0005
C5 1.835 1.758 1.543 0.0000 0.0000 -0.0001
C6 -0.229 3.196 1.375 -0.0001 0.0004 -0.0001
C7 -0.518 5.593 2.859 0.0000 -0.0006 0.0003
C8 -2.265 5.233 5.125 0.0000 0.0004 -0.0004
O9 -4.675 4.291 4.428 -0.0001 0.0002 0.0001
C10 1.846 -3.336 -3.011 -0.0020 0.0013 0.0009
C11 3.970 -2.055 -4.469 0.0006 -0.0004 -0.0004
C12 0.026 -4.636 -4.828 -0.0603 0.0712 0.0726
H13 -0.235 -2.744 3.666 0.0000 -0.0001 0.0000
H14 -3.492 -3.968 3.281 -0.0001 0.0000 0.0002
H15 -3.402 -2.911 -1.173 -0.0002 -0.0001 0.0000
H16 -0.164 0.147 -2.539 -0.0001 0.0002 -0.0002
H17 3.429 2.302 2.705 -0.0001 0.0000 0.0000
H18 -1.816 2.605 0.228 0.0002 0.0001 0.0002
H19 1.321 6.232 3.547 -0.0001 0.0001 -0.0001
H20 -1.285 7.081 1.656 -0.0001 0.0001 -0.0001
H21 -2.614 7.036 6.053 0.0000 0.0001 0.0001
H22 -1.363 3.971 6.490 0.0001 -0.0003 0.0001
H23 -4.438 2.609 3.790 0.0001 -0.0003 0.0000
H24 2.651 -4.750 -1.738 0.0000 -0.0001 0.0001
H25 3.200 -0.654 -5.774 -0.0001 0.0001 0.0000
H26 5.283 -1.106 -3.205 -0.0001 -0.0001 -0.0001
H27 5.017 -3.438 -5.580 -0.0001 0.0003 0.0002
H28 -1.376 -5.773 -3.844 -0.0010 0.0014 0.0010
H29 0.944 -5.728 -5.944 0.0635 -0.0747 -0.0762
H30 -0.963 -3.247 -5.992 -0.0010 0.0011 0.0015

**NCC[C@@H]([SiH3])CN**

Energy above the relaxed shape: 0.2007 hartree

atom x y z Fx Fy Fz
N1 3.025 -1.843 -2.045 -0.1845 0.0983 -0.1669
C2 2.767 0.922 -1.756 0.0750 -0.0032 0.1111
C3 0.083 1.989 -1.662 0.0505 -0.1552 -0.0760
C4 -1.597 0.546 -0.185 -0.0537 -0.0941 0.0838
Si5 -2.128 -2.841 -0.932 -0.0012 -0.0477 -0.0592
C6 -0.878 0.207 2.908 -0.2114 0.1322 -0.1036
N7 -0.784 2.816 3.546 0.0365 0.0142 0.1054
H8 2.647 -1.958 -4.252 0.0188 -0.0190 0.0797
H9 4.422 -2.671 -1.641 0.1420 -0.0645 0.0377
H10 3.519 0.828 0.420 -0.0175 0.0238 -0.0395
H11 4.250 2.328 -2.581 -0.0288 -0.0301 -0.0017
H12 -0.387 1.823 -3.556 -0.0249 0.0177 -0.0396
H13 0.309 3.531 -0.922 0.0184 0.1828 0.0621
H14 -3.572 1.172 -0.141 0.0049 0.0105 -0.0019
H15 -0.550 -5.037 0.194 -0.0123 0.0217 -0.0007
H16 -1.820 -3.309 -4.000 -0.0048 0.0063 0.0360
H17 -4.908 -3.665 -0.578 0.0161 0.0106 0.0048
H18 -2.175 -0.887 3.962 -0.0297 -0.0123 0.0042
H19 0.574 -0.624 3.062 0.2151 -0.1011 0.0194
H20 -0.326 2.626 5.578 -0.0057 0.0246 -0.0464
H21 -2.431 3.810 3.630 -0.0027 -0.0156 -0.0086

**CCCC(=S)OCCC(C)=O**

Energy above the relaxed shape: 0.2029 hartree

atom x y z Fx Fy Fz
C1 4.228 1.075 -1.699 -0.1251 0.0649 -0.0341
C2 5.244 -1.182 -1.720 -0.0009 -0.2195 0.1555
C3 3.173 -3.556 -1.350 -0.1072 0.2293 0.0062
C4 1.772 -2.788 1.317 0.0515 -0.0842 -0.0489
S5 2.826 -4.000 3.982 0.0012 0.0173 0.0038
O6 -0.437 -2.021 0.773 -0.0366 0.0414 0.0245
C7 -1.984 -1.141 3.024 0.0286 0.0940 -0.1153
C8 -4.087 0.323 1.639 0.0193 0.0594 0.1604
C9 -3.447 2.928 0.705 0.0370 -0.0370 -0.0068
C10 -5.251 4.028 -1.185 0.0245 -0.0003 -0.0087
O11 -1.323 3.698 1.238 -0.0288 0.0139 -0.0079
H12 3.200 1.654 -0.170 -0.0201 0.0130 0.0470
H13 5.552 2.221 -2.116 0.0901 0.1002 -0.0217
H14 2.881 1.284 -3.270 -0.0007 -0.0014 -0.0005
H15 6.106 -1.892 -3.122 0.0717 -0.0295 -0.1161
H16 6.508 -1.960 0.016 -0.0185 0.0366 -0.0316
H17 1.530 -3.224 -2.833 0.0364 -0.0141 0.0253
H18 3.837 -5.180 -1.277 0.0651 -0.1487 0.0061
H19 -0.768 -0.090 4.215 0.0066 0.0137 0.0092
H20 -2.511 -2.698 3.764 -0.0451 -0.1057 0.0590
H21 -5.166 -0.772 0.656 -0.0592 -0.0652 -0.0753
H22 -5.552 0.616 3.485 0.0308 0.0025 -0.0443
H23 -4.613 6.007 -1.386 -0.0102 -0.0114 -0.0153
H24 -7.124 3.898 -0.489 -0.0197 0.0041 0.0100
H25 -5.282 2.720 -2.912 0.0093 0.0267 0.0193

**C#CCC(=C)CO/C=C/[N+](=O)[O-]**

Energy above the relaxed shape: 0.1013 hartree

atom x y z Fx Fy Fz
C1 0.783 -5.701 -2.920 0.1978 -0.0747 -0.1857
C2 -0.498 -5.028 -1.370 -0.1523 0.0804 0.1476
C3 -2.424 -3.912 0.316 -0.0194 -0.0223 0.0207
C4 -1.308 -2.119 2.274 -0.0215 -0.0446 -0.0490
C5 -1.628 -2.507 4.660 0.0507 0.0385 0.1001
C6 0.240 -0.236 1.220 0.0383 0.1238 0.0146
O7 -1.671 1.592 -0.277 0.0422 0.0005 -0.0054
C8 -0.580 3.653 -1.579 -0.0427 -0.0918 0.0346
C9 1.842 4.048 -1.491 0.0348 0.0526 -0.0183
N10 2.580 6.311 -2.883 -0.0694 0.0281 -0.0389
O11 4.708 7.014 -2.715 0.0354 0.0067 0.0041
O12 0.876 7.524 -4.188 0.0427 -0.0342 0.0322
H13 2.567 -6.093 -4.231 -0.0593 0.0068 0.0365
H14 -4.070 -3.022 -0.638 0.0191 -0.0019 -0.0042
H15 -3.346 -5.440 1.435 0.0075 0.0054 -0.0088
H16 -0.534 -1.230 6.198 -0.0273 -0.0209 -0.0428
H17 -2.257 -4.101 5.692 -0.0205 -0.0169 -0.0080
H18 1.937 -0.833 0.051 -0.0301 0.0054 0.0051
H19 1.077 1.176 2.903 -0.0202 -0.0379 -0.0445
H20 -1.846 4.483 -2.910 -0.0051 0.0108 0.0020
H21 3.431 3.461 -0.411 -0.0010 -0.0138 0.0084

**C=C[C@@](O)(C#N)COC**

Energy above the relaxed shape: 0.1485 hartree

atom x y z Fx Fy Fz
C1 -5.561 0.694 -0.526 0.0153 0.1051 0.1148
C2 -3.428 0.250 -1.411 0.1557 -0.0760 -0.1191
C3 -0.685 1.090 -0.884 -0.1040 0.0728 -0.0242
O4 0.474 1.936 -3.240 0.0106 -0.0044 0.0578
C5 -1.337 3.499 0.999 0.0286 -0.2668 -0.2504
N6 -1.142 4.872 2.433 0.0174 0.2269 0.2299
C7 0.899 -0.898 0.180 -0.1454 -0.0888 0.0067
O8 3.049 0.002 0.227 0.2063 0.0158 0.0476
C9 4.703 -1.910 1.466 0.0347 0.0273 0.0156
H10 -5.545 2.160 1.081 -0.0181 -0.0272 -0.0243
H11 -6.947 -0.216 -1.254 -0.1024 -0.0490 -0.0369
H12 -3.049 -1.111 -3.201 -0.0236 0.0245 0.0399
H13 2.205 2.024 -2.482 -0.0153 0.0055 -0.0305
H14 0.099 -1.307 2.080 0.0014 -0.0071 -0.0046
H15 0.919 -2.778 -1.018 -0.0184 0.0300 0.0156
H16 6.600 -1.047 1.892 -0.0184 -0.0031 -0.0189
H17 4.158 -2.387 3.459 -0.0153 0.0026 -0.0229
H18 4.975 -3.622 0.295 -0.0090 0.0118 0.0038